Computed geometry (gas phase, Å, at the energy minimum)

CSc1ccc(NN)cc1C[C@H]1CS[C@@H](Cl)CC[C@H]1SC, C15H23ClN2S3:

44
C15H23ClN2S3
H -1.800 0.408 3.769
H -1.730 -2.210 3.440
H 0.430 -2.421 -0.977
H 0.974 5.019 -0.311
H -1.633 -0.980 -1.985
H -0.570 1.550 4.345
N -0.942 -4.448 -1.807
H -1.875 0.586 -2.805
S 0.451 0.199 -2.256
H 0.879 1.212 1.293
N -1.744 -3.974 -0.750
H -2.306 -4.723 -0.380
H 2.110 -1.048 -0.315
H -0.754 0.410 -0.243
C -0.160 -1.438 2.203
S 0.460 -0.401 3.501
C 2.480 1.655 -0.016
H 1.140 2.744 -2.315
C -1.183 -3.161 0.236
C 0.081 0.988 -0.648
H 2.371 -0.651 1.383
C 0.555 3.344 -1.619
H -0.600 2.863 0.156
C -0.836 0.858 3.548
C -1.224 -0.282 -2.716
H -0.019 4.036 -2.237
C 0.461 -1.508 0.949
C -1.277 -2.243 2.458
C 1.242 0.827 0.337
C -0.053 -2.385 -0.011
H -1.348 2.404 -1.358
H -0.890 -3.730 -2.517
H 3.343 1.265 0.524
H 2.729 1.622 -1.078
H 0.003 -4.623 -1.479
H -2.669 -3.687 1.706
S 2.366 3.371 0.545
C -0.393 2.437 -0.830
C 1.635 -0.641 0.578
C 1.501 4.197 -0.789
H -0.887 1.401 2.606
C -1.798 -3.081 1.491
Cl 2.642 5.007 -1.940
H -1.161 -0.768 -3.687

Rotational constants (GHz): 0.349, 0.141, 0.111

CSc1ccc(NN)cc1C[C@H]1CS[C@@H](Cl)CC[C@@H]1SC, C15H23ClN2S3:

44
C15H23ClN2S3
C -1.906 -1.522 3.462
C 1.687 -3.786 2.495
C 0.413 -0.132 -0.857
C 1.390 0.579 -1.810
H -3.800 -0.020 4.245
C -0.737 -2.139 3.047
H 1.715 -3.604 3.567
S 1.628 -2.249 1.570
H 1.932 0.594 -3.880
H 1.661 0.342 0.826
H 0.656 -1.201 -0.851
H 0.852 -4.436 2.244
C 0.164 1.750 -3.759
H 2.613 -4.268 2.193
N -3.474 0.313 3.353
C -1.416 0.339 2.037
H 5.104 0.776 -2.070
H 0.538 -0.390 -3.552
N -3.623 1.714 3.284
H 0.346 1.480 0.553
C 0.111 -1.530 2.120
Cl -2.116 3.165 -4.002
H 3.897 1.279 -3.259
H 1.482 1.622 -1.490
H 0.593 2.675 -3.369
C 1.012 0.561 -3.296
H -1.237 -0.615 -2.193
H -2.740 2.173 3.485
H -1.671 1.307 1.624
H 3.935 2.038 -1.647
C 4.077 1.110 -2.198
H -1.803 0.857 -3.833
C -1.046 -0.033 -1.291
C -0.239 -0.273 1.604
H 0.202 1.810 -4.849
H -0.491 -3.104 3.464
S -1.642 1.651 -1.595
H -1.685 -0.443 -0.510
C 0.603 0.418 0.568
H -2.547 -2.016 4.182
C -2.263 -0.269 2.962
C -1.301 1.705 -3.371
H -3.893 1.961 2.342
S 3.019 -0.188 -1.540

Rotational constants (GHz): 0.250, 0.157, 0.103

CC(=O)Oc1nc([N+](=O)[O-])cs1, C5H4N2O4S:

16
C5H4N2O4S
C 0.249 -0.453 0.255
H 2.984 -1.146 -1.759
O -0.526 -0.216 1.345
N 0.552 -1.045 -3.194
C -1.750 1.235 2.742
N -0.224 -0.580 -0.938
C 0.812 -0.849 -1.775
O -0.596 -0.954 -3.582
H -2.672 0.712 2.498
O -0.309 2.003 0.960
C 2.062 -0.934 -1.248
H -1.950 2.281 2.941
C -0.801 1.125 1.596
O 1.530 -1.289 -3.891
S 1.957 -0.650 0.432
H -1.318 0.758 3.619

Rotational constants (GHz): 1.764, 0.487, 0.414

ONc1[nH]nc2c1CC2, C5H7N3O:

16
C5H7N3O
H 1.813 2.034 1.586
H -1.228 1.952 1.354
C -0.140 0.448 0.135
H -1.474 -0.222 -2.212
H -0.122 2.672 0.164
N -1.314 -1.011 -1.598
H -1.503 -2.715 -2.386
C 0.933 1.408 1.716
C -0.339 -0.664 -0.647
O -0.809 -2.054 -2.437
H 0.810 -2.427 -0.703
H 0.695 1.327 2.774
N 0.608 -1.559 -0.244
C 0.936 0.103 0.945
N 1.436 -1.102 0.749
C -0.301 1.809 0.803

Rotational constants (GHz): 4.060, 1.202, 0.946

C[S@](=O)C[C@](N)(O)C1CCC1, C7H15NO2S:

26
C7H15NO2S
H 2.061 1.013 -1.432
H 1.815 -0.269 3.660
C -0.165 0.896 -1.020
O -0.736 -1.317 -0.418
H 0.548 1.070 1.548
H 1.280 -0.560 -1.734
H 0.715 2.026 -3.279
H 1.832 -1.824 2.759
C 0.345 0.041 1.252
H -0.129 1.922 -0.651
C -0.891 0.834 -2.385
H -2.408 -0.172 1.138
C 0.488 0.983 -3.066
C -0.668 0.001 0.098
H -1.306 -0.159 -2.546
N -1.943 0.518 0.558
H -0.893 -1.903 0.340
C 1.144 0.519 -1.747
S -0.306 -0.795 2.717
H 1.079 -1.727 4.377
C 1.278 -1.193 3.452
H 0.675 0.388 -3.957
O -0.890 -2.086 2.235
H -2.542 0.660 -0.246
H -1.645 1.590 -2.593
H 1.263 -0.457 0.938

Rotational constants (GHz): 2.147, 0.532, 0.491

CC(C)CC(=O)/C=C/c1ccco1, C11H14O2:

27
C11H14O2
C -2.924 3.674 -2.748
H 2.198 -1.627 3.610
H -0.899 4.408 -2.088
H 0.509 2.325 -0.849
H -0.206 -1.824 0.757
C 1.467 -1.352 2.850
C -1.620 3.614 -2.173
H 0.982 -2.133 -0.485
C -1.447 2.332 -1.733
C 0.862 -0.109 0.066
C -0.351 1.701 -1.057
H -3.409 4.523 -3.193
H 2.797 -1.615 1.200
H 0.488 -1.700 3.189
H 0.894 -3.903 1.902
C 0.812 -1.574 0.442
H -4.385 1.991 -2.895
C 1.872 -3.502 1.627
H 1.443 -0.266 2.781
O -2.564 1.596 -2.005
C -3.444 2.427 -2.617
H -1.153 -0.244 -0.842
O 1.823 0.591 0.325
C 1.817 -1.985 1.509
H 2.582 -3.804 2.397
C -0.319 0.419 -0.657
H 2.174 -3.966 0.688

Rotational constants (GHz): 2.686, 0.268, 0.255